Relaxed molecules: calculated positions (nm); atoms in the order of the SMILES, hydrogens last

{"atoms": ["C", "S", "C", "C", "O", "C", "N", "B", "O", "O", "H", "H", "H", "H", "H", "H", "H", "H"],
 "positions": [[0.0217, -0.0232, 0.2778], [-0.1248, -0.0489, 0.1753], [-0.0519, -0.0846, 0.014], [-0.0158, 0.0412, -0.0678], [-0.1247, 0.1314, -0.0702], [0.1051, 0.1044, -0.0114], [0.205, 0.1479, 0.0279], [0.0126, -0.0039, -0.2201], [-0.0883, 0.0056, -0.3088], [0.1301, -0.0577, -0.2597], [-0.0149, -0.0133, 0.3796], [0.0868, -0.1102, 0.2718], [0.0762, 0.0664, 0.2501], [-0.1289, -0.1392, -0.0405], [0.0345, -0.15, 0.0258], [-0.1599, 0.1353, 0.02], [-0.1631, 0.0518, -0.2697], [0.2001, -0.0527, -0.1942]]}

Bonds of each atom but hydrogen, with their lengths:
C1: S2 0.1806, H11 0.1086, H12 0.1088, H13 0.1085
S2: C1 0.1806, C3 0.1806
C3: S2 0.1806, C4 0.1543, H14 0.1090, H15 0.1090
C4: C3 0.1543, O5 0.1414, C6 0.1476, B8 0.1614
O5: C4 0.1414, H16 0.0969
C6: C4 0.1476, N7 0.1158
N7: C6 0.1158
B8: C4 0.1614, O9 0.1347, O10 0.1352
O9: B8 0.1347, H17 0.0962
O10: B8 0.1352, H18 0.0960

Triple bond: C6#N7

SMILES: CSC[C@@](O)(C#N)B(O)O

---

{"atoms": ["C", "C", "O", "O", "C", "C", "S", "C", "O", "N", "O", "H", "H", "H", "H", "H", "H", "H", "H", "H"],
 "positions": [[0.0468, 0.2466, -0.1808], [0.0333, 0.103, -0.1432], [0.1149, 0.0169, -0.1563], [-0.0911, 0.0819, -0.0861], [-0.1103, -0.0367, -0.02], [-0.1167, -0.0251, 0.128], [0.0446, 0.0106, 0.2062], [0.1336, -0.1301, 0.1393], [0.0991, 0.1324, 0.1416], [-0.1247, -0.1413, -0.0909], [-0.1445, -0.2544, -0.0103], [0.1309, 0.2586, -0.2481], [0.065, 0.3021, -0.0888], [-0.0449, 0.2834, -0.2258], [-0.1556, -0.1159, 0.1733], [-0.1787, 0.0603, 0.1551], [0.1382, -0.1215, 0.0309], [0.083, -0.2216, 0.1698], [0.2333, -0.1258, 0.1821], [-0.1561, -0.3235, -0.0759]]}

Bonds of each atom but hydrogen, with their lengths:
C1: C2 0.1491, H12 0.1084, H13 0.1090, H14 0.1086
C2: C1 0.1491, O3 0.1193, O4 0.1385
O3: C2 0.1193
O4: C2 0.1385, C5 0.1371
C5: O4 0.1371, C6 0.1486, N10 0.1272
C6: C5 0.1486, S7 0.1828, H15 0.1087, H16 0.1090
S7: C6 0.1828, C8 0.1794, O9 0.1483
C8: S7 0.1794, H17 0.1088, H18 0.1089, H19 0.1086
O9: S7 0.1483
N10: C5 0.1272, O11 0.1403
O11: N10 0.1403, H20 0.0960

Double bonds: C2=O3, C5=N10, S7=O9

SMILES: CC(=O)O/C(C[S@@](C)=O)=N/O